Relaxed molecules: calculated positions (Å); atoms in the order of the SMILES, hydrogens last

28
C12H13NO2
O -0.596 -0.539 2.584
C -1.219 -0.434 1.553
C -1.660 -1.612 0.713
C -0.731 -1.691 -0.473
C 0.469 -2.391 -0.390
C 1.334 -2.378 -1.476
N 1.093 -1.716 -2.610
C -0.061 -1.048 -2.682
C -0.996 -1.003 -1.653
C -1.598 0.957 1.021
O -2.624 1.077 0.387
C -0.633 2.074 1.292
C 0.467 1.991 0.254
C 1.605 1.024 0.444
C 1.839 2.502 0.582
H -2.685 -1.452 0.382
H -1.592 -2.508 1.324
H 0.729 -2.937 0.507
H 2.270 -2.919 -1.431
H -0.248 -0.519 -3.608
H -1.910 -0.437 -1.769
H -1.164 3.021 1.228
H -0.207 1.952 2.288
H 0.131 2.131 -0.765
H 1.991 0.524 -0.431
H 1.609 0.433 1.349
H 2.390 3.005 -0.198
H 1.994 2.893 1.576

SMILES: O=C(Cc1ccncc1)C(=O)CC1CC1

---

21
C5H12N2O2
C -2.034 -1.250 -0.536
C -0.688 -0.763 -0.013
C 0.463 -1.456 -0.729
C -0.628 0.756 -0.162
N 0.601 1.361 0.334
C 0.975 1.175 1.722
N 1.649 1.473 -0.542
O 2.759 1.624 -0.048
O 1.402 1.458 -1.739
H -2.863 -0.772 -0.012
H -2.134 -1.027 -1.599
H -2.131 -2.327 -0.409
H -0.630 -1.003 1.053
H 1.435 -1.138 -0.349
H 0.395 -2.536 -0.593
H 0.439 -1.242 -1.798
H -0.732 1.042 -1.205
H -1.443 1.218 0.397
H 0.051 1.160 2.293
H 1.520 0.243 1.881
H 1.594 2.002 2.052

SMILES: CC(C)CN(C)[N+](=O)[O-]

---

23
C9H13Br
C 0.684 3.056 2.255
C -0.249 2.747 1.558
C -1.347 2.342 0.700
Br -3.045 2.729 1.612
C -1.299 0.871 0.313
C -0.062 0.542 -0.514
C -0.002 -0.925 -0.877
C 0.245 -1.957 0.249
C 1.123 -2.756 -0.739
C 1.264 -1.467 -1.579
H 1.499 3.338 2.874
H -1.381 2.972 -0.186
H -2.201 0.637 -0.252
H -1.316 0.268 1.224
H 0.836 0.805 0.051
H -0.055 1.150 -1.424
H -0.889 -1.212 -1.447
H -0.613 -2.455 0.694
H 0.850 -1.513 1.042
H 2.030 -3.217 -0.357
H 0.537 -3.507 -1.267
H 1.253 -1.552 -2.663
H 2.140 -0.894 -1.273

SMILES: C#C[C@H](Br)CCC1CCC1